Tautomers, computed (gas phase, 298.15 K, ±0.4 kcal/mol):

{"tautomer_a": "CC(=O)C1CCCC1CN", "tautomer_b": "CC(O)=C1CCCC1CN", "delta_h_a_to_b_kcal_per_mol": 6.0, "delta_g_a_to_b_kcal_per_mol": 6.9}
{"tautomer_a": "CC(=O)C1CCCC1CN", "tautomer_b": "C=C(O)C1CCCC1CN", "delta_h_a_to_b_kcal_per_mol": 11.3, "delta_g_a_to_b_kcal_per_mol": 12.5}
{"tautomer_a": "CC(=O)C1CCCC1N", "tautomer_b": "C=C(O)C1CCCC1N", "delta_h_a_to_b_kcal_per_mol": 9.3, "delta_g_a_to_b_kcal_per_mol": 10.0}
{"tautomer_a": "CC(=O)C1CCCC1N", "tautomer_b": "CC(O)=C1CCCC1N", "delta_h_a_to_b_kcal_per_mol": 4.8, "delta_g_a_to_b_kcal_per_mol": 5.5}